Calculated conformers (gas phase, atoms numbered as in the SMILES, hydrogens last, from a machine-learned potential, ±0.4 kJ/mol)

**C#CC(C)(OC)OC**

{"conformer": "1", "shape": "C2-C3-O5-C6 177°; C2-C3-O7-C8 57°", "delta_e_kj_per_mol": 0.00}
{"conformer": "2", "shape": "C2-C3-O5-C6 -61°; C2-C3-O7-C8 -57°", "delta_e_kj_per_mol": 3.26}
{"conformer": "3", "shape": "C2-C3-O5-C6 -20°; C2-C3-O7-C8 66°", "delta_e_kj_per_mol": 8.25}
{"conformer": "4", "shape": "C2-C3-O5-C6 178°; C2-C3-O7-C8 -63°", "delta_e_kj_per_mol": 16.23}
{"conformer": "5", "shape": "C2-C3-O5-C6 59°; C2-C3-O7-C8 -59°", "delta_e_kj_per_mol": 20.78}

18
C#CC(C)(OC)OC conformer 1, 0.00 kJ/mol
C 1.16 1.46 2.23
C 0.56 0.90 1.35
C -0.20 0.26 0.25
C -1.63 0.76 0.24
O -0.09 -1.12 0.49
C -0.81 -1.93 -0.43
O 0.33 0.61 -1.01
C 1.71 0.29 -1.18
H 1.68 1.94 3.02
H -2.14 0.44 1.15
H -2.15 0.38 -0.63
H -1.63 1.85 0.19
H -0.60 -1.64 -1.46
H -0.46 -2.95 -0.26
H -1.88 -1.89 -0.25
H 1.95 0.55 -2.20
H 2.33 0.87 -0.49
H 1.89 -0.77 -1.01

18
C#CC(C)(OC)OC conformer 2, 3.26 kJ/mol
C -1.86 -0.78 1.46
C -0.90 -0.56 0.76
C 0.28 -0.32 -0.11
C 0.37 -1.38 -1.19
O 1.47 -0.41 0.61
C 1.59 0.53 1.68
O 0.23 0.99 -0.65
C -0.93 1.31 -1.39
H -2.70 -0.98 2.08
H 0.50 -2.35 -0.73
H 1.24 -1.16 -1.81
H -0.53 -1.39 -1.80
H 0.77 0.42 2.39
H 2.53 0.29 2.17
H 1.62 1.55 1.30
H -0.86 2.37 -1.62
H -0.97 0.75 -2.33
H -1.84 1.12 -0.82

18
C#CC(C)(OC)OC conformer 3, 8.25 kJ/mol
C -1.70 -1.71 0.50
C -0.87 -0.98 0.01
C 0.13 -0.10 -0.64
C 0.54 -0.67 -1.98
O 1.30 0.04 0.13
C 1.25 -0.27 1.52
O -0.44 1.15 -0.92
C -0.81 1.91 0.22
H -2.43 -2.35 0.92
H 1.30 -0.00 -2.40
H 0.96 -1.66 -1.85
H -0.32 -0.71 -2.65
H 2.22 0.04 1.92
H 0.46 0.27 2.03
H 1.12 -1.33 1.68
H -1.31 2.79 -0.15
H -1.48 1.35 0.87
H 0.08 2.22 0.78

18
C#CC(C)(OC)OC conformer 4, 16.23 kJ/mol
C -1.40 -2.37 -0.97
C -0.71 -1.48 -0.53
C 0.10 -0.35 -0.03
C 0.50 0.56 -1.19
O 1.20 -0.92 0.61
C 2.14 0.01 1.14
O -0.61 0.37 0.97
C -1.81 0.97 0.55
H -1.99 -3.17 -1.34
H 0.96 1.47 -0.81
H 1.20 0.02 -1.83
H -0.37 0.82 -1.79
H 2.70 0.50 0.34
H 1.65 0.75 1.76
H 2.83 -0.58 1.74
H -2.48 0.25 0.07
H -1.63 1.80 -0.14
H -2.29 1.36 1.44

**N#CC[C@H]1C=C1N**

{"conformer": "1", "shape": "C2-C3-C4-C5 -135°; C5-C6-N7-H12 24°", "delta_e_kj_per_mol": 0.00}
{"conformer": "2", "shape": "C2-C3-C4-C5 86°; C5-C6-N7-H12 -160°", "delta_e_kj_per_mol": 4.18}

13
N#CC[C@H]1C=C1N conformer 1, 0.00 kJ/mol
N 0.52 0.62 -2.90
C 0.26 1.01 -1.84
C -0.05 1.42 -0.47
C 0.54 0.42 0.53
C -0.27 -0.08 1.70
C -0.10 -0.90 0.70
N -0.18 -2.12 0.10
H -1.13 1.45 -0.36
H 0.34 2.42 -0.30
H 1.62 0.49 0.61
H -0.61 0.13 2.69
H -0.88 -2.75 0.44
H -0.06 -2.12 -0.90

13
N#CC[C@H]1C=C1N conformer 2, 4.18 kJ/mol
N -0.43 -1.00 3.45
C 0.08 -0.70 2.45
C 0.69 -0.34 1.17
C -0.30 -0.50 0.02
C -1.26 0.62 -0.33
C -0.26 0.42 -1.14
N 0.52 0.77 -2.20
H 1.57 -0.97 1.02
H 1.02 0.70 1.22
H -0.61 -1.53 -0.13
H -2.13 1.15 -0.02
H 1.05 0.02 -2.61
H 0.08 1.37 -2.89

**CC(=O)C[C@H]1CCOC1=O**

{"conformer": "1", "shape": "C1-C2-C4-C5 180°; C2-C4-C5-C6 72°", "delta_e_kj_per_mol": 0.00}
{"conformer": "2", "shape": "C1-C2-C4-C5 131°; C2-C4-C5-C6 170°", "delta_e_kj_per_mol": 3.92}
{"conformer": "3", "shape": "C1-C2-C4-C5 -171°; C2-C4-C5-C6 -64°", "delta_e_kj_per_mol": 4.02}
{"conformer": "4", "shape": "C1-C2-C4-C5 -99°; C2-C4-C5-C6 -56°", "delta_e_kj_per_mol": 10.08}